Distorted molecules: calculated positions (Å) and forces (eV/Å, ±0.009); atoms in the order of the SMILES, hydrogens last

C/C=C/Cl:

Energy above the relaxed shape: 0.146 eV

atom x y z Fx Fy Fz
C1 0.158 -0.586 -1.007 2.733 -2.296 0.978
C2 0.306 -0.142 0.413 -1.179 0.878 0.440
C3 -0.492 0.846 0.866 0.630 -0.507 -0.265
Cl4 -0.427 1.372 2.509 -0.083 0.125 0.029
H5 1.166 -0.523 -1.474 -0.634 0.016 0.001
H6 -0.516 -0.039 -1.575 -1.309 0.949 -0.807
H7 -0.075 -1.680 -1.013 -0.098 0.870 -0.181
H8 0.991 -0.643 1.112 -0.312 0.217 -0.534
H9 -1.194 1.393 0.232 0.251 -0.253 0.340

CC#CC/C(O)=C\CF:

Energy above the relaxed shape: 3.894 eV

atom x y z Fx Fy Fz
C1 2.765 2.567 0.776 1.140 -2.361 -0.998
C2 1.541 1.707 0.422 -0.756 1.026 -0.273
C3 0.426 1.234 0.154 4.952 0.785 1.399
C4 -0.608 0.333 -0.124 -4.119 2.043 -2.750
C5 -0.368 -1.022 -0.721 4.094 6.138 0.405
O6 0.832 -1.014 -1.336 1.875 0.238 -1.163
C7 -1.032 -2.075 -0.596 -10.258 6.008 6.048
C8 -2.588 -1.991 0.226 4.770 4.170 -1.930
F9 -3.492 -1.428 -0.709 0.690 -0.872 1.627
H10 2.656 2.836 1.898 0.663 -0.186 -2.131
H11 3.748 1.768 0.543 -2.646 2.460 1.126
H12 2.939 3.433 0.020 -0.589 -1.349 1.693
H13 -1.298 0.336 0.677 -0.685 -0.359 0.976
H14 -1.201 1.060 -0.888 0.608 -2.052 0.998
H15 1.334 -0.148 -1.277 -1.334 -1.445 0.269
H16 -0.677 -2.845 -0.878 3.817 -10.244 -3.716
H17 -2.434 -1.328 1.187 -0.736 -1.174 -2.153
H18 -2.730 -2.963 0.466 -1.488 -2.826 0.572

C=C[C@@H](C#CC)O/C=C/CO:

Energy above the relaxed shape: 0.439 eV

atom x y z Fx Fy Fz
C1 0.500 -1.322 3.372 -0.597 0.655 -1.077
C2 0.136 -0.120 2.851 0.900 -1.891 -0.109
C3 0.188 0.208 1.376 -1.992 -0.362 0.639
C4 0.447 -0.930 0.514 0.277 -1.145 -0.910
C5 0.686 -1.873 -0.222 -0.629 1.874 1.152
C6 0.926 -2.941 -1.140 2.113 -0.836 -0.299
O7 -1.137 0.829 1.077 1.339 -1.454 1.999
C8 -1.211 1.521 -0.034 -0.124 0.351 -1.636
C9 -0.273 1.643 -0.990 -2.232 1.988 -1.001
C10 -0.619 2.508 -2.227 1.093 0.201 0.789
O11 -0.588 1.728 -3.428 1.327 2.471 -0.043
H12 0.753 -2.165 2.697 -0.112 0.692 0.650
H13 0.449 -1.488 4.442 0.135 -0.007 -0.192
H14 -0.119 0.688 3.491 -0.263 0.571 0.367
H15 0.915 0.959 1.216 0.825 0.936 -0.235
H16 0.126 -3.633 -1.188 -0.863 -0.636 0.057
H17 1.841 -3.505 -0.816 -0.809 0.374 -0.245
H18 1.143 -2.611 -2.156 -0.119 0.263 0.090
H19 -2.221 1.931 -0.119 0.418 0.108 -0.259
H20 0.691 1.246 -0.927 1.169 -0.637 0.036
H21 0.155 3.321 -2.345 -0.772 -0.921 -0.057
H22 -1.591 3.024 -2.082 0.374 -0.422 -0.092
H23 -1.105 0.993 -3.250 -1.458 -2.174 0.375

COc1ccc([C@@H](O)CC2CCC2)cc1:

Energy above the relaxed shape: 1.976 eV

atom x y z Fx Fy Fz
C1 -3.659 1.178 -3.374 0.009 -0.006 -0.017
O2 -2.257 1.302 -3.509 -0.038 0.005 -0.009
C3 -1.492 0.606 -2.627 -0.010 -0.026 0.019
C4 -0.109 0.728 -2.802 0.034 -0.014 0.055
C5 0.758 0.057 -1.961 -0.053 0.038 -0.077
C6 0.274 -0.752 -0.926 -0.831 -0.681 -0.789
C7 1.230 -1.473 -0.011 -1.863 -0.022 -1.783
O8 2.185 -2.234 -0.747 0.233 0.432 0.458
C9 1.814 -0.348 0.701 6.401 -5.415 4.529
C10 1.171 0.252 1.835 -2.227 1.828 0.281
C11 0.450 -0.512 2.972 0.133 -0.145 -0.215
C12 0.758 0.679 3.906 -0.013 0.004 -0.191
C13 1.869 1.103 2.920 0.187 -0.093 -0.199
C14 -1.099 -0.866 -0.767 0.013 0.055 -0.044
C15 -1.991 -0.193 -1.606 -0.007 0.072 -0.005
H16 -3.976 0.140 -3.489 0.002 0.011 0.000
H17 -4.090 1.778 -4.169 -0.002 0.001 0.002
H18 -3.999 1.556 -2.408 0.004 -0.003 0.014
H19 0.256 1.352 -3.605 0.002 -0.001 -0.007
H20 1.825 0.147 -2.109 0.016 -0.001 -0.023
H21 0.647 -2.139 0.637 0.173 0.225 0.170
H22 1.706 -2.774 -1.380 -0.079 0.088 0.044
H23 2.597 0.152 0.224 0.429 1.411 -1.332
H24 2.759 -1.125 1.424 -1.776 1.677 -1.566
H25 0.449 0.868 1.293 -0.773 0.676 0.793
H26 1.022 -1.396 3.257 0.054 -0.023 -0.010
H27 -0.591 -0.792 2.824 -0.012 0.008 -0.022
H28 -0.059 1.398 3.911 -0.007 0.002 -0.002
H29 1.045 0.460 4.932 0.032 -0.028 -0.024
H30 2.828 0.661 3.193 0.009 -0.048 -0.026
H31 2.008 2.164 2.726 -0.012 -0.011 -0.021
H32 -1.493 -1.491 0.025 -0.006 -0.021 -0.011
H33 -3.053 -0.307 -1.453 -0.022 0.006 0.007

CS(=O)(=O)/N=C\C=C\CF:

Energy above the relaxed shape: 3.719 eV

atom x y z Fx Fy Fz
C1 1.868 -2.485 -2.191 5.570 13.744 6.321
S2 0.627 -1.487 -1.203 -1.735 1.659 -1.312
O3 -0.141 -0.678 -2.167 1.120 -1.276 1.164
O4 -0.139 -2.355 -0.316 1.441 0.783 -0.721
N5 1.624 -0.326 -0.328 -1.130 0.052 1.350
C6 1.001 0.560 0.482 0.209 -6.160 -5.757
C7 -0.367 0.725 0.554 -1.350 -1.090 -0.248
C8 -0.837 1.650 1.307 0.960 5.478 6.478
C9 -2.223 2.133 1.789 1.647 -4.642 -2.465
F10 -3.101 1.212 1.128 -0.048 1.450 0.835
H11 2.505 -1.700 -2.682 -1.130 -0.899 -0.289
H12 1.396 -3.062 -2.633 -7.573 -9.654 -7.688
H13 2.453 -2.769 -1.451 2.656 -2.388 3.206
H14 1.638 1.099 0.981 3.198 3.263 2.741
H15 -1.057 0.057 0.149 -0.702 -0.973 -1.249
H16 0.014 2.234 2.065 -2.127 -1.250 -2.433
H17 -2.336 3.108 1.470 -0.851 1.977 -0.700
H18 -2.318 2.009 2.841 -0.152 -0.069 0.771

NC(=O)Nc1ccco1:

Energy above the relaxed shape: 1.443 eV

atom x y z Fx Fy Fz
N1 -0.998 -1.936 -0.561 5.145 -7.839 1.348
C2 0.031 -2.082 0.384 1.131 -1.659 1.693
O3 0.525 -3.172 0.782 -1.636 2.741 -1.539
N4 0.558 -0.867 1.005 -4.508 -3.829 -2.600
C5 0.344 0.255 0.357 1.906 6.103 -1.905
C6 1.261 1.269 -0.143 -1.466 -3.425 1.249
C7 0.491 2.345 -0.492 -3.506 1.132 -0.798
C8 -0.853 2.029 -0.307 2.581 -1.737 1.089
O9 -0.939 0.766 0.284 0.865 0.242 -0.214
H10 -1.383 -2.904 -0.732 0.139 2.194 0.047
H11 -1.449 -1.154 -0.529 -3.847 5.298 -0.071
H12 1.318 -1.098 1.510 3.074 -0.291 1.887
H13 2.294 1.140 -0.358 0.522 -0.189 0.276
H14 0.711 3.262 -0.982 0.697 0.405 -0.103
H15 -1.783 2.476 -0.423 -1.096 0.855 -0.361

C=CC[C@@H](CC=O)COC(C)=O:

Energy above the relaxed shape: 0.207 eV

atom x y z Fx Fy Fz
C1 2.205 2.140 -1.366 -0.070 0.248 -1.325
C2 1.975 1.781 -0.131 0.526 -0.154 1.096
C3 0.656 1.430 0.428 0.261 -1.175 0.654
C4 0.625 -0.060 0.893 -0.218 -0.343 0.069
C5 -0.662 -0.357 1.688 0.371 0.094 -0.986
C6 -0.678 0.223 3.038 -0.479 0.074 1.071
O7 0.241 0.770 3.595 0.264 0.122 -0.084
C8 0.766 -1.017 -0.295 -0.064 0.468 0.676
O9 -0.285 -0.779 -1.239 -0.216 -0.602 -0.010
C10 -1.276 -1.709 -1.221 -0.282 2.048 -1.884
C11 -2.290 -1.386 -2.289 0.324 -1.219 -1.164
O12 -1.351 -2.608 -0.469 0.011 -1.849 1.546
H13 3.170 2.399 -1.745 0.460 0.050 0.019
H14 1.402 2.171 -2.074 -0.379 0.099 -0.327
H15 2.821 1.724 0.546 -0.056 0.005 0.167
H16 -0.135 1.590 -0.289 -0.263 0.113 -0.205
H17 0.496 2.031 1.311 -0.270 0.268 0.232
H18 1.490 -0.276 1.556 -0.408 0.311 -0.284
H19 -0.870 -1.423 1.782 0.182 -0.192 0.069
H20 -1.556 0.015 1.178 0.040 0.132 -0.142
H21 -1.641 0.100 3.578 0.078 0.029 -0.072
H22 1.682 -0.791 -0.809 0.356 -0.029 -0.312
H23 0.746 -2.062 0.026 0.021 0.207 -0.056
H24 -3.115 -2.119 -2.276 0.423 0.474 0.218
H25 -2.645 -0.389 -2.149 -0.299 0.617 0.006
H26 -1.818 -1.454 -3.308 -0.312 0.205 1.031

CC(=O)OCC(=O)OCc1ccc(C)cc1:

Energy above the relaxed shape: 2.221 eV

atom x y z Fx Fy Fz
C1 3.530 -1.110 3.495 0.227 1.992 -2.180
C2 3.014 -0.461 2.206 0.930 0.494 -0.442
O3 2.113 0.335 2.069 0.620 -0.993 0.511
O4 3.814 -0.844 1.121 -1.975 -0.245 0.604
C5 3.170 -0.461 -0.096 2.122 4.245 1.145
C6 1.889 -1.050 -0.418 -0.180 -0.826 -0.692
O7 1.412 -1.951 0.166 -1.241 -2.366 2.211
O8 1.392 -0.579 -1.514 -0.249 2.343 -2.937
C9 0.140 -1.052 -2.122 0.854 -4.638 8.971
C10 -0.996 -0.384 -1.565 -3.030 3.311 1.889
C11 -1.489 -0.526 -0.204 -1.381 2.373 -3.858
C12 -2.577 0.287 0.235 1.102 0.211 -0.864
C13 -3.108 1.354 -0.565 1.203 -2.923 -0.319
C14 -4.270 2.104 -0.065 1.058 1.337 0.792
C15 -2.600 1.460 -1.908 -2.349 1.678 3.367
C16 -1.597 0.679 -2.311 2.891 -1.465 -2.691
H17 3.022 -0.604 4.269 -0.099 0.305 1.147
H18 3.242 -2.097 3.405 -0.606 -2.193 0.181
H19 4.618 -1.071 3.491 -0.171 0.196 0.296
H20 3.094 0.685 -0.076 -0.457 -1.481 0.030
H21 3.917 -0.552 -0.831 0.651 -0.903 -1.216
H22 0.076 -2.167 -1.690 0.181 1.979 -1.394
H23 0.210 -1.056 -3.075 0.856 0.354 -6.335
H24 -1.081 -1.286 0.334 0.917 -1.858 1.881
H25 -2.937 0.097 1.243 -0.103 0.254 -0.170
H26 -5.183 1.644 -0.194 -1.945 -1.252 -1.161
H27 -4.306 2.188 1.015 0.731 0.386 0.292
H28 -4.298 3.081 -0.518 -0.196 0.443 0.005
H29 -3.013 2.296 -2.451 0.187 -0.119 -0.595
H30 -1.176 0.918 -3.352 -0.547 -0.639 1.533